## Conformers (computed, gas phase, atoms numbered as in the SMILES, hydrogens last, from a machine-learned potential, ±0.1 kcal/mol)

### CC(=O)[C@@H](NC(=O)c1ccccc1)S(C)(=O)=O

conformer,shape,relative energy (kcal/mol)
1,C1-C2-C4-N5 175°; C2-C4-N5-C6 -142°; C4-N5-C6-O7 -9°; N5-C6-C8-C9 -164°; C2-C4-S14-C15 -170°,0.00
2,C1-C2-C4-N5 176°; C2-C4-N5-C6 -141°; C4-N5-C6-O7 -14°; N5-C6-C8-C9 158°; C2-C4-S14-C15 -169°,0.29
3,C1-C2-C4-N5 153°; C2-C4-N5-C6 -130°; C4-N5-C6-O7 -6°; N5-C6-C8-C9 -161°; C2-C4-S14-C15 -69°,3.02
4,C1-C2-C4-N5 -12°; C2-C4-N5-C6 -81°; C4-N5-C6-O7 2°; N5-C6-C8-C9 22°; C2-C4-S14-C15 53°,4.28
5,C1-C2-C4-N5 37°; C2-C4-N5-C6 58°; C4-N5-C6-O7 -12°; N5-C6-C8-C9 -162°; C2-C4-S14-C15 -40°,4.50

### CC(=O)N[C@@H](C#N)NC(=O)c1ccccc1

conformer,shape,relative energy (kcal/mol)
1,C1-C2-N4-C5 -173°; C2-N4-C5-C6 -69°; N4-C5-N8-C9 78°; C5-N8-C9-O10 9°; N8-C9-C11-C12 163°,0.00
2,C1-C2-N4-C5 174°; C2-N4-C5-C6 157°; N4-C5-N8-C9 -56°; C5-N8-C9-O10 -6°; N8-C9-C11-C12 21°,0.14
3,C1-C2-N4-C5 171°; C2-N4-C5-C6 159°; N4-C5-N8-C9 -57°; C5-N8-C9-O10 -6°; N8-C9-C11-C12 -162°,0.20
4,C1-C2-N4-C5 -177°; C2-N4-C5-C6 -70°; N4-C5-N8-C9 85°; C5-N8-C9-O10 15°; N8-C9-C11-C12 26°,0.37
5,C1-C2-N4-C5 -177°; C2-N4-C5-C6 165°; N4-C5-N8-C9 169°; C5-N8-C9-O10 12°; N8-C9-C11-C12 161°,4.24

### CC(=O)N[C@@H](C)NC(=O)c1ccccc1

conformer,shape,relative energy (kcal/mol)
1,C1-C2-N4-C5 -174°; C2-N4-C5-C6 -72°; N4-C5-N7-C8 78°; C5-N7-C8-O9 16°; N7-C8-C10-C11 -153°,0.00
2,C1-C2-N4-C5 -175°; C2-N4-C5-C6 -72°; N4-C5-N7-C8 75°; C5-N7-C8-O9 15°; N7-C8-C10-C11 29°,0.02
3,C1-C2-N4-C5 168°; C2-N4-C5-C6 166°; N4-C5-N7-C8 -54°; C5-N7-C8-O9 -12°; N7-C8-C10-C11 155°,0.33
4,C1-C2-N4-C5 171°; C2-N4-C5-C6 160°; N4-C5-N7-C8 -53°; C5-N7-C8-O9 -10°; N7-C8-C10-C11 159°,0.40

### CC(=O)N[C@@H](CN)NC(=O)c1ccccc1

conformer,shape,relative energy (kcal/mol)
1,C1-C2-N4-C5 166°; C2-N4-C5-C6 77°; N4-C5-C6-N7 69°; C5-C6-N7-H24 170°; N4-C5-N8-C9 70°,0.00
2,C1-C2-N4-C5 179°; C2-N4-C5-C6 172°; N4-C5-C6-N7 52°; C5-C6-N7-H24 71°; N4-C5-N8-C9 162°,0.39
3,C1-C2-N4-C5 173°; C2-N4-C5-C6 -70°; N4-C5-C6-N7 -61°; C5-C6-N7-H24 160°; N4-C5-N8-C9 109°; hydrogen bond N8-H···O3 2.10 Å,0.45
4,C1-C2-N4-C5 -165°; C2-N4-C5-C6 -60°; N4-C5-C6-N7 178°; C5-C6-N7-H24 -167°; N4-C5-N8-C9 66°,0.82
5,C1-C2-N4-C5 164°; C2-N4-C5-C6 82°; N4-C5-C6-N7 174°; C5-C6-N7-H24 73°; N4-C5-N8-C9 67°,1.17

### CC(=O)N[C@@H](CO)NC(=O)c1ccccc1

conformer,shape,relative energy (kcal/mol)
1,C1-C2-N4-C5 -172°; C2-N4-C5-C6 -43°; N4-C5-C6-O7 86°; C5-C6-O7-H24 -68°; N4-C5-N8-C9 61°; hydrogen bond O7-H···O3 1.79 Å,0.00
2,C1-C2-N4-C5 174°; C2-N4-C5-C6 174°; N4-C5-C6-O7 40°; C5-C6-O7-H24 66°; N4-C5-N8-C9 -74°; hydrogen bond O7-H···O10 1.80 Å,0.05
3,C1-C2-N4-C5 -171°; C2-N4-C5-C6 -73°; N4-C5-C6-O7 -57°; C5-C6-O7-H24 61°; N4-C5-N8-C9 73°,5.17
4,C1-C2-N4-C5 171°; C2-N4-C5-C6 -71°; N4-C5-C6-O7 -58°; C5-C6-O7-H24 -177°; N4-C5-N8-C9 139°; hydrogen bond N8-H···O3 2.08 Å,5.79
5,C1-C2-N4-C5 -168°; C2-N4-C5-C6 -68°; N4-C5-C6-O7 -164°; C5-C6-O7-H24 -171°; N4-C5-N8-C9 70°,6.93

### CC(=O)N[C@@H](F)NC(=O)c1ccccc1

conformer,shape,relative energy (kcal/mol)
1,C1-C2-N4-C5 169°; C2-N4-C5-F6 -79°; N4-C5-N7-C8 143°; C5-N7-C8-O9 -5°; N7-C8-C10-C11 164°; hydrogen bond N7-H···O3 1.98 Å,0.00
2,C1-C2-N4-C5 173°; C2-N4-C5-F6 -80°; N4-C5-N7-C8 144°; C5-N7-C8-O9 -4°; N7-C8-C10-C11 13°; hydrogen bond N7-H···O3 2.01 Å,0.01
3,C1-C2-N4-C5 175°; C2-N4-C5-F6 -80°; N4-C5-N7-C8 141°; C5-N7-C8-O9 -5°; N7-C8-C10-C11 -16°; hydrogen bond N7-H···O3 1.99 Å,0.09
4,C1-C2-N4-C5 174°; C2-N4-C5-F6 101°; N4-C5-N7-C8 80°; C5-N7-C8-O9 -10°; N7-C8-C10-C11 -163°,3.37
5,C1-C2-N4-C5 -169°; C2-N4-C5-F6 157°; N4-C5-N7-C8 152°; C5-N7-C8-O9 6°; N7-C8-C10-C11 27°,3.80